Computed positions (bohr), a relaxed molecule. Atoms in no particular order

16
C5H7ClO3
H -2.873 1.444 -2.513
O 2.352 -4.823 -1.157
H 0.234 1.532 2.374
O 3.574 -2.468 2.131
Cl -5.077 6.161 -0.239
C -1.885 2.234 -0.903
O 4.878 -5.811 -0.985
C 1.958 -3.080 0.646
C -0.702 -2.088 0.537
H -1.208 5.956 -2.354
C -1.906 5.032 -0.660
H 5.518 -4.817 0.441
H -1.689 -2.939 2.139
H -0.824 5.662 0.966
H -1.617 -2.726 -1.189
C -0.739 0.733 0.759

Bonds of each atom but hydrogen, with their lengths:
O2: O7 2.718, C8 2.539
O4: C8 2.278
Cl5: C11 3.392
C6: H1 2.048, C11 2.809, C16 2.516
O7: O2 2.718, H12 1.852
C8: O2 2.539, O4 2.278, C9 2.841
C9: C8 2.841, H13 2.065, H15 2.055, C16 2.830
C11: Cl5 3.392, C6 2.809, H10 2.052, H14 2.052
C16: H3 2.048, C6 2.516, C9 2.830

Double bonds: O4=C8, C6=C16

SMILES: O=C(C/C=C/CCl)OO

Atoms in the order of the SMILES: O4, C8, C9, C16, C6, C11, Cl5, O2, O7